Conformers, computed (isolated molecules, atoms numbered as in the SMILES, hydrogens last, ±0.1 kcal/mol):

N#Cc1ccc(/C(=C\[SiH3])C2CC2)cc1:

| conformer | shape | energy above the lowest (kcal/mol) |
| --- | --- | --- |
| 1 | C5-C6-C7-C8 136°; C6-C7-C10-C11 168° | 0.00 |
| 2 | C5-C6-C7-C8 54°; C6-C7-C10-C11 86° | 0.95 |

N#Cc1ccc(/C(=C/c2ccco2)C2CC2)cc1:

| conformer | shape | energy above the lowest (kcal/mol) |
| --- | --- | --- |
| 1 | C5-C6-C7-C8 145°; C7-C8-C9-C10 8°; C6-C7-C14-C15 -114° | 0.00 |
| 2 | C5-C6-C7-C8 142°; C7-C8-C9-C10 -177°; C6-C7-C14-C15 -110° | 0.85 |

N#Cc1ccc(/C(=C\c2ccco2)C2CC2)cc1:

| conformer | shape | energy above the lowest (kcal/mol) |
| --- | --- | --- |
| 1 | C5-C6-C7-C8 121°; C7-C8-C9-C10 -16°; C6-C7-C14-C15 93° | 0.00 |
| 2 | C5-C6-C7-C8 51°; C7-C8-C9-C10 -170°; C6-C7-C14-C15 -94° | 0.34 |
| 3 | C5-C6-C7-C8 69°; C7-C8-C9-C10 12°; C6-C7-C14-C15 152° | 0.45 |
| 4 | C5-C6-C7-C8 67°; C7-C8-C9-C10 -176°; C6-C7-C14-C15 153° | 1.00 |